## Enthalpies of isomers (computed, gas phase, 298.15 K)

### C4H5BF3NO4 (±0.2 kcal/mol)

| isomer | ΔH relative to the lowest isomer listed (kcal/mol) |
| --- | --- |
| O=C(CC(F)(F)F)O/N=C\B(O)O | 1.5 |
| O=C(CC(F)(F)F)O/N=C/B(O)O | 0.0 |

### C16H24N6O2 (±1 kcal/mol)

| isomer | ΔH relative to the lowest isomer listed (kcal/mol) |
| --- | --- |
| CC(=O)N1CN[C@@H](CN[C@H](C)c2nnccc2C#N)[C@H](CCO)C1 | 1.1 |
| CN1CCCN(CC(=O)c2cnnc3c2CCN[C@@H](C(N)=O)C3)C1 | 0.0 |

### C5H4F3N3O5S (±0.3 kcal/mol)

| isomer | ΔH relative to the lowest isomer listed (kcal/mol) |
| --- | --- |
| NS(=O)(=O)c1noc(/C=N\O)c1OC(F)(F)F | 1.5 |
| NS(=O)(=O)c1noc(/C=N/O)c1OC(F)(F)F | 0.0 |

### C8H12O5 (±0.6 kcal/mol)

| isomer | ΔH relative to the lowest isomer listed (kcal/mol) |
| --- | --- |
| COC(=O)[C@@H]1CCC[C@H]1C(=O)OO | 64.4 |
| COCCC(=O)C(=O)CC(=O)OC | 40.5 |
| C=C[C@@H](OC(C)=O)OC(=O)COC | 39.9 |
| C=C[C@@H](OC)OC(=O)COC(C)=O | 35.7 |
| COC(=O)[C@@H](O)CC(=O)CC(C)=O | 22.1 |
| CC(=O)O/C(O)=C/C(=O)CCCO | 20.0 |
| CC(=O)C[C@@H](O)C(=O)COC(C)=O | 18.2 |
| O=C(O)C/C(O)=C/C(=O)CCCO | 14.7 |
| COC(=O)C[C@@H](CC=O)CC(=O)O | 9.2 |
| COC(=O)CC[C@@H](CC=O)C(=O)O | 9.1 |
| CCCC(=O)OC(=O)COC(C)=O | 6.1 |
| CC(=O)C[C@@H](C)OC(=O)CC(=O)O | 0.0 |

### C14H17N5O4 (±0.3 kcal/mol)

| isomer | ΔH relative to the lowest isomer listed (kcal/mol) |
| --- | --- |
| O=C(c1cnc([C@@H](O)[N+](=O)[O-])cn1)[C@]12CCN[C@@H]1[C@@H]1NCC[C@@H]12 | 37.2 |
| O=C(c1cnc([C@@H](O)[N+](=O)[O-])cn1)[C@@]12CCN[C@@H]1[C@@H]1NCC[C@H]12 | 28.9 |
| O=C(c1cnc([C@@H](O)[N+](=O)[O-])cn1)[C@@]12CCN[C@@H]1[C@@H]1NCC[C@@H]12 | 3.5 |
| O=C(c1cnc([C@@H](O)[N+](=O)[O-])cn1)[C@@]12CCN[C@@H]1[C@H]1NCC[C@H]12 | 0.0 |

### C6H9NO2S (±0.2 kcal/mol)

| isomer | ΔH relative to the lowest isomer listed (kcal/mol) |
| --- | --- |
| CS(=O)(=O)[C@@H]1CC[C@@H]1C#N | 2.0 |
| CS(=O)(=O)[C@@H]1CC[C@H]1C#N | 0.0 |

### C11H22BN3O5S (±0.3 kcal/mol)

| isomer | ΔH relative to the lowest isomer listed (kcal/mol) |
| --- | --- |
| N[C@@]1(C(=O)NC2CC2)CO[C@@H](C[C@H](O)S)NC[C@H]1B(O)O | 3.3 |
| N[C@@]1(C(=O)NC2CC2)CO[C@@H](C[C@H](O)S)NC[C@@H]1B(O)O | 0.3 |
| N[C@@]1(C(=O)NC2CC2)CO[C@@H](C[C@@H](O)S)NC[C@@H]1B(O)O | 0.1 |
| N[C@@]1(C(=O)NC2CC2)CO[C@H](C[C@@H](O)S)NC[C@@H]1B(O)O | 0.0 |

### C10H16BrNO (±0.6 kcal/mol)

| isomer | ΔH relative to the lowest isomer listed (kcal/mol) |
| --- | --- |
| C#C[C@@H]1CCCNCC[C@@]1(Br)OC | 48.6 |
| CC(C)[C@@H](CO)c1c(Br)ccn1C | 0.0 |